Effects of one substituent (computed, isolated molecules, 298.15 K, machine-learned potential, ±2 kJ/mol):

**Bond dissociation enthalpy**

| substituent | molecule | product | bond dissociation enthalpy (kJ/mol) |
| --- | --- | --- | --- |
| carbamoyl | 3-carbamoylpyridine, NC(=O)c1cccnc1 | NC(=O)c1[c]nccc1 + [H] | 437.7 |
| acetamido | 3-acetamidopyridine, CC(=O)Nc1cccnc1 | CC(=O)Nc1[c]nccc1 + [H] | 442.5 |
| isopropyl | 3-isopropylpyridine, CC(C)c1cccnc1 | CC(C)c1[c]nccc1 + [H] | 444.7 |
| phenyl | 3-phenylpyridine, c1ccc(-c2cccnc2)cc1 | [c]1ncccc1-c1ccccc1 + [H] | 446.0 |
| methylsulfonyl | 3-methylsulfonylpyridine, CS(=O)(=O)c1cccnc1 | CS(=O)(=O)c1[c]nccc1 + [H] | 453.2 |

**Esterification with methanol with CO**

| substituent | molecule | product | reaction enthalpy (kJ/mol) |
| --- | --- | --- | --- |
| cyano | CC(C)NC(C#N)C(=O)O | COC(=O)C(C#N)NC(C)C + O | -24.4 |
| H | CC(C)NCC(=O)O | COC(=O)CNC(C)C + O | -19.9 |
| aminomethyl | CC(C)NC(CN)C(=O)O | COC(=O)C(CN)NC(C)C + O | -15.0 |
| difluoromethyl | CC(C)NC(C(=O)O)C(F)F | COC(=O)C(NC(C)C)C(F)F + O | -12.8 |
| propargyl | C#CCC(NC(C)C)C(=O)O | C#CCC(NC(C)C)C(=O)OC + O | -8.4 |

**Proton affinity**

| substituent | molecule | product | proton affinity (kJ/mol) |
| --- | --- | --- | --- |
| nitro | O=C(S)C(=O)[N+](=O)[O-] | O=C(C(=[OH+])S)[N+](=O)[O-] | 736.2 |
| H | O=CC(=O)S | O=CC(=[OH+])S | 759.7 |
| silyl | O=C([SiH3])C(=O)S | O=C([SiH3])C(=[OH+])S | 780.6 |
| tert-butyl | CC(C)(C)C(=O)C(=O)S | CC(C)(C)C(=O)C(=[OH+])S | 785.6 |
| vinyl | C=CC(=O)C(=O)S | C=CC(=O)C(=[OH+])S | 793.1 |